# Computed geometry (gas phase, Å, at the energy minimum)

29
C12H11N3O2S
H 1.7623 2.0448 -0.0375
H 7.1163 0.9431 -0.8418
C -4.0615 -3.5422 0.2248
H -1.8902 -2.3962 -0.0259
H -5.0974 -3.7355 -0.0316
N 1.3915 1.1066 -0.0826
H -2.6969 2.9026 0.6346
H 5.7351 3.1730 -0.4475
C 6.0542 1.0358 -0.6950
C -2.7662 0.7781 0.4234
H -3.4062 -4.0125 -0.5062
C 2.3249 0.1489 -0.2965
C -0.7449 2.1102 0.3002
C -2.1150 2.0075 0.4669
C 5.3291 2.1755 -0.4911
H -3.8577 -3.9796 1.2018
C 3.6965 0.7159 -0.4198
O 2.1363 -1.0525 -0.3886
H -0.0302 -1.1737 -0.1303
O -4.7751 -1.2773 0.5101
N -2.5534 -1.6599 0.1424
C -2.0049 -0.3685 0.2070
C -3.8589 -2.0471 0.3015
H -0.2547 3.0739 0.3386
S 5.0279 -0.3287 -0.6930
N 3.9837 1.9871 -0.3347
C 0.0064 0.9531 0.0824
H -3.8312 0.7030 0.5527
C -0.6198 -0.2857 0.0357

Structure: CC(=O)Nc1cccc(NC(=O)c2nccs2)c1

21
C9H10S2
H -1.4393 1.1923 -0.9594
C -0.7320 -1.2268 2.1719
C 2.1268 1.0548 -3.8480
H 1.0258 2.4844 -5.0295
H 0.2244 -1.7399 2.1803
C -0.6500 -1.9025 4.7935
H 0.7697 -0.6869 0.0306
C -1.0514 -0.3966 1.1630
C 0.3447 0.9513 -2.1261
C 1.0716 1.8686 -4.1449
C 0.0520 1.8088 -3.1595
C -0.1796 -0.1595 0.0381
H 3.0298 0.9020 -4.4139
C -0.4877 0.6719 -0.9766
H -0.8676 2.3734 -3.2009
H -0.1328 -0.9810 5.0463
S 1.8865 0.2142 -2.3740
H -1.2189 -2.2449 5.6542
S -1.8329 -1.6308 3.4610
H -2.0053 0.1195 1.1793
H 0.0664 -2.6721 4.5147

Structure: CS/C=C/C=C/c1cccs1

21
C9H10S2
S 2.3324 -0.1840 2.3808
C -0.1476 -0.3495 -3.6238
H -0.8562 0.8596 -5.3206
C 0.1262 0.3299 0.8722
H 0.5363 -1.0178 -4.1236
H 1.6925 -0.5515 4.6726
C -0.8645 0.6163 -4.2720
H 0.7731 0.2585 0.0073
H -1.8289 0.9206 1.5642
H 0.0169 -1.1032 -1.5539
C 2.2273 -1.1212 3.9159
H -2.9037 1.2100 -0.5021
H 3.2473 -1.2848 4.2535
C -0.4140 -0.3820 -2.2306
H 1.7427 -2.0804 3.7553
S -1.8637 1.4854 -3.1916
C -1.3266 0.5663 -1.8320
C -1.2547 0.7068 0.6701
H 0.0094 0.1644 2.9783
C -1.8830 0.8481 -0.5161
C 0.6388 0.1086 2.0961

Structure: CS/C=C/C=C\c1cccs1

16
C5H9FSi
H 0.0846 0.4189 -3.4867
H 0.9015 2.3897 -2.3884
C 0.3164 -1.2570 1.9907
C 0.3393 -0.5308 0.6843
H 1.8421 0.2469 -1.8657
Si 0.5961 0.9562 -2.2093
C -0.7159 0.7651 -0.8924
C -0.4432 0.7386 0.5887
H -1.6444 1.2779 -1.1390
F 1.2777 -0.7316 2.8445
H 0.5436 -2.3145 1.8627
H 1.2753 -0.6142 0.1408
H -0.6541 -1.1499 2.4771
H -0.9100 1.3027 1.3757
H -1.8647 -1.0111 0.1002
C -0.9443 -0.4867 -0.0834

Structure: FC[C@H]1[C@@H]2[C@H]([SiH3])[C@H]12